A distorted molecule, calculated positions (Å) and forces (kcal/mol/Å, ±0.2). Atoms in the order of the SMILES, hydrogens last

C=C(Br)CO/C=C\CC

Energy above the relaxed shape: 26.3 kcal/mol

20
positions, forces
C -1.606 -0.205 -1.742 53.1 86.9 -107.5
C -2.347 -0.926 -1.019 -1.6 -39.8 126.6
Br -3.763 -1.899 -1.504 -45.3 -28.9 -23.3
C -2.026 -1.130 0.516 -63.4 -4.7 -30.7
O -0.961 -0.431 0.891 101.7 19.3 16.2
C 0.313 -1.047 0.648 -98.1 -72.6 -10.5
C 1.434 -0.431 0.764 70.0 37.7 -10.5
C 1.595 1.043 1.037 64.6 -1.1 7.8
C 2.267 1.887 -0.130 2.3 -55.4 -2.3
H -0.776 0.447 -1.348 -23.5 -25.2 -9.0
H -1.897 -0.088 -2.847 17.5 -2.1 39.7
H -2.861 -0.748 1.150 4.9 -9.2 -16.6
H -1.920 -2.188 0.718 -1.2 -12.0 -1.4
H 0.232 -2.188 0.377 1.8 54.5 12.9
H 2.327 -1.025 0.518 -9.5 7.7 6.6
H 0.666 1.422 1.295 -43.0 21.3 5.6
H 2.216 1.180 1.980 -11.2 -5.6 -25.5
H 3.248 1.379 -0.431 -29.2 19.6 10.2
H 1.601 1.838 -1.014 9.7 5.3 10.0
H 2.448 2.909 0.163 0.4 4.4 1.7